# Computed bond lengths and angles (isolated molecules, atoms numbered as in the SMILES, hydrogens last)

## CN(C)[C@@H]1CCC[C@@H](O)N1

| bond | length (Å) |
| --- | --- |
| C1-N2 | 1.453 |
| N2-C3 | 1.449 |
| N2-C4 | 1.455 |
| C4-C5 | 1.526 |
| C5-C6 | 1.525 |
| C6-C7 | 1.523 |
| C7-C8 | 1.522 |
| C8-O9 | 1.439 |
| C8-N10 | 1.431 |
| N10-C4 | 1.461 |

| angle | value (degrees) |
| --- | --- |
| C1-N2-C3 | 110.9 |
| C1-N2-C4 | 114.3 |
| C3-N2-C4 | 112.3 |
| N2-C4-C5 | 116.4 |
| N2-C4-N10 | 107.2 |
| C5-C4-N10 | 108.5 |
| C4-C5-C6 | 109.8 |
| C5-C6-C7 | 109.7 |
| C6-C7-C8 | 110.9 |
| C7-C8-O9 | 110.8 |
| C7-C8-N10 | 110.5 |
| O9-C8-N10 | 109.1 |
| C8-N10-C4 | 114.8 |

## CN(C)[C@@H]1CCC[C@H](O)N1

| bond | length (Å) |
| --- | --- |
| C1-N2 | 1.454 |
| N2-C3 | 1.449 |
| N2-C4 | 1.455 |
| C4-C5 | 1.526 |
| C5-C6 | 1.524 |
| C6-C7 | 1.524 |
| C7-C8 | 1.517 |
| C8-O9 | 1.407 |
| C8-N10 | 1.452 |
| N10-C4 | 1.459 |

| angle | value (degrees) |
| --- | --- |
| C1-N2-C3 | 110.7 |
| C1-N2-C4 | 114.0 |
| C3-N2-C4 | 112.4 |
| N2-C4-C5 | 116.6 |
| N2-C4-N10 | 107.7 |
| C5-C4-N10 | 108.8 |
| C4-C5-C6 | 109.8 |
| C5-C6-C7 | 110.1 |
| C6-C7-C8 | 110.7 |
| C7-C8-O9 | 112.6 |
| C7-C8-N10 | 109.6 |
| O9-C8-N10 | 108.7 |
| C8-N10-C4 | 113.8 |

## CN(C)[C@@H]1CCC[C@H](S)N1

| bond | length (Å) |
| --- | --- |
| C1-N2 | 1.454 |
| N2-C3 | 1.449 |
| N2-C4 | 1.454 |
| C4-C5 | 1.526 |
| C5-C6 | 1.524 |
| C6-C7 | 1.525 |
| C7-C8 | 1.520 |
| C8-S9 | 1.810 |
| C8-N10 | 1.453 |
| N10-C4 | 1.459 |

| angle | value (degrees) |
| --- | --- |
| C1-N2-C3 | 110.8 |
| C1-N2-C4 | 114.0 |
| C3-N2-C4 | 112.4 |
| N2-C4-C5 | 116.6 |
| N2-C4-N10 | 107.6 |
| C5-C4-N10 | 108.6 |
| C4-C5-C6 | 110.1 |
| C5-C6-C7 | 110.4 |
| C6-C7-C8 | 110.1 |
| C7-C8-S9 | 113.1 |
| C7-C8-N10 | 109.6 |
| S9-C8-N10 | 109.9 |
| C8-N10-C4 | 112.9 |

## CN(C)[C@@H]1CCC[C@H](c2ccccc2)N1

| bond | length (Å) |
| --- | --- |
| C1-N2 | 1.454 |
| N2-C3 | 1.449 |
| N2-C4 | 1.456 |
| C4-C5 | 1.527 |
| C5-C6 | 1.525 |
| C6-C7 | 1.523 |
| C7-C8 | 1.528 |
| C8-C9 | 1.507 |
| C9:C10 | 1.392 |
| C10:C11 | 1.392 |
| C11:C12 | 1.389 |
| C12:C13 | 1.392 |
| C13:C14 | 1.389 |
| C8-N15 | 1.461 |
| N15-C4 | 1.455 |
| C14:C9 | 1.396 |

| angle | value (degrees) |
| --- | --- |
| C1-N2-C3 | 110.7 |
| C1-N2-C4 | 113.9 |
| C3-N2-C4 | 112.4 |
| N2-C4-C5 | 116.5 |
| N2-C4-N15 | 107.8 |
| C5-C4-N15 | 108.6 |
| C4-C5-C6 | 110.0 |
| C5-C6-C7 | 110.3 |
| C6-C7-C8 | 110.6 |
| C7-C8-C9 | 111.7 |
| C7-C8-N15 | 108.8 |
| C9-C8-N15 | 110.2 |
| C8-C9-C10 | 120.6 |
| C8-C9-C14 | 120.5 |